**Enthalpies of isomers of C11H15BrNO3P (calculated, gas phase, 298.15 K, from a machine-learned potential, ±1.1 kJ/mol)**

isomer: ΔH relative to the lowest isomer listed (kJ/mol)
CC[P@](C)[C@]1(C#CC(N)=O)[C@H](Br)[C@H]1C(=O)OC: 0
CC[P@](C)[C@]1(C#CC(N)=O)[C@@H](Br)[C@H]1C(=O)OC: 8
CC[P@](C)[C@]1(C#CC(N)=O)[C@@H](Br)[C@@H]1C(=O)OC: 8
CC[P@](C)[C@@]1(C#CC(N)=O)[C@H](Br)[C@H]1C(=O)OC: 10